Enthalpies of homolysis (calculated, isolated molecules, 298.15 K, machine-learned potential, ±0.02 eV)

Cc1cocc1CC(=O)c1nnc(O)c2cccnc12

bond: radicals formed, enthalpy of homolysis (eV)
C-C: [CH2]c1cocc1C + O=[C]c1nnc(O)c2cccnc12, 3.250
C-H: Cc1cocc1[CH]C(=O)c1nnc(O)c2cccnc12 + [H], 3.617
C-H: [CH2]c1cocc1CC(=O)c1nnc(O)c2cccnc12 + [H], 3.997
C-C: Cc1cocc1C[C]=O + Oc1nn[c]c2ncccc12, 4.027
O-H: Cc1cocc1CC(=O)c1nnc([O])c2cccnc12 + [H], 4.091
C-C: Cc1[c]coc1 + [CH2]C(=O)c1nnc(O)c2cccnc12, 4.577
C-H: Cc1cocc1CC(=O)c1nnc(O)c2cc[c]nc12 + [H], 4.642
C-C: [CH3] + O=C(Cc1[c]coc1)c1nnc(O)c2cccnc12, 4.872
C-H: Cc1cocc1CC(=O)c1nnc(O)c2c[c]cnc12 + [H], 4.931
C-H: Cc1cocc1CC(=O)c1nnc(O)c2[c]ccnc12 + [H], 4.947
C-O: Cc1cocc1CC(=O)c1nn[c]c2cccnc12 + [OH], 4.993
C-H: Cc1[c]occ1CC(=O)c1nnc(O)c2cccnc12 + [H], 5.192
C-H: Cc1co[c]c1CC(=O)c1nnc(O)c2cccnc12 + [H], 5.200

CC(=O)OCNC(=O)C(N)CO

C-C: CC(=O)OCNC(=O)[CH]N + [CH2]O, 3.213
C-N: CC(=O)OCNC(=O)[CH]CO + [NH2], 3.573
C-O: CC([O])=O + [CH2]NC(=O)C(N)CO, 3.600
C-C: CC(=O)OCN[C]=O + N[CH]CO, 3.607
C-H: CC(=O)OCNC(=O)[C](N)CO + [H], 3.777
C-H: CC(=O)OCNC(=O)C(N)[CH]O + [H], 4.066
C-C: [CH3] + NC(CO)C(=O)NCO[C]=O, 4.077
C-O: [CH2]C(N)C(=O)NCOC(C)=O + [OH], 4.147
C-H: CC(=O)O[CH]NC(=O)C(N)CO + [H], 4.167
C-O: C[C]=O + NC(CO)C(=O)NC[O], 4.272
C-H: [CH2]C(=O)OCNC(=O)C(N)CO + [H], 4.274
C-N: CC(=O)OC[NH] + NC([C]=O)CO, 4.313
C-N: [CH2]OC(C)=O + [NH]C(=O)C(N)CO, 4.337
N-H: CC(=O)OCNC(=O)C([NH])CO + [H], 4.396
O-H: CC(=O)OCNC(=O)C(N)C[O] + [H], 4.648
N-H: CC(=O)OC[N]C(=O)C(N)CO + [H], 4.853

C#CC1CCN(OC)C(=O)C1

C-O: C#CC1CCN([O])C(=O)C1 + [CH3], 2.569
N-O: C#CC1CC[N]C(=O)C1 + C[O], 2.618
C-H: C#C[C]1CCN(OC)C(=O)C1 + [H], 3.793
C-H: C#CC1C[CH]N(OC)C(=O)C1 + [H], 4.007
C-H: C#CC1[CH]C(=O)N(OC)CC1 + [H], 4.160
C-H: C#CC1CCN(O[CH2])C(=O)C1 + [H], 4.285
C-H: C#CC1[CH]CN(OC)C(=O)C1 + [H], 4.394
C-C: [C]#C + CON1CC[CH]CC1=O, 5.359
C-H: [C]#CC1CCN(OC)C(=O)C1 + [H], 5.788

CC(=O)OCc1ccc([N+](=O)[O-])cc1

C-N: CC(=O)OCc1cc[c]cc1 + O=[N+][O-], 3.187
C-O: CC([O])=O + [CH2]c1ccc([N+](=O)[O-])cc1, 3.252
C-H: CC(=O)O[CH]c1ccc([N+](=O)[O-])cc1 + [H], 3.676
C-C: [CH3] + O=[C]OCc1ccc([N+](=O)[O-])cc1, 4.119
C-H: [CH2]C(=O)OCc1ccc([N+](=O)[O-])cc1 + [H], 4.276
C-O: C[C]=O + [O]Cc1ccc([N+](=O)[O-])cc1, 4.330
C-C: [CH2]OC(C)=O + O=[N+]([O-])c1cc[c]cc1, 4.435
C-H: CC(=O)OCc1[c]cc([N+](=O)[O-])cc1 + [H], 4.926
C-H: CC(=O)OCc1c[c]c([N+](=O)[O-])cc1 + [H], 5.012

CN=CCCCO

C-N: [CH3] + [N]=CCCCO, 3.291
C-C: [CH2]C=NC + [CH2]CO, 3.500
C-H: CN=C[CH]CCO + [H], 3.779
C-C: [CH2]CC=NC + [CH2]O, 3.872
C-H: [CH2]N=CCCCO + [H], 3.901
C-H: CN=CCC[CH]O + [H], 3.988
C-C: [CH]=NC + [CH2]CCO, 4.000
C-O: [CH2]CCC=NC + [OH], 4.186
C-H: CN=[C]CCCO + [H], 4.241
C-H: CN=CC[CH]CO + [H], 4.275
O-H: CN=CCCC[O] + [H], 4.585

CC(=O)Oc1ccc([Si](C)(C)C)s1

C-O: C[C]=O + C[Si](C)(C)c1ccc([O])s1, 2.601
C-Si: CC(=O)Oc1ccc([Si](C)C)s1 + [CH3], 3.975
C-C: [CH3] + C[Si](C)(C)c1ccc(O[C]=O)s1, 4.046
C-H: [CH2]C(=O)Oc1ccc([Si](C)(C)C)s1 + [H], 4.254
C-O: CC([O])=O + C[Si](C)(C)c1cc[c]s1, 4.315
C-H: [CH2][Si](C)(C)c1ccc(OC(C)=O)s1 + [H], 4.353
C-Si: CC(=O)Oc1cc[c]s1 + C[Si](C)C, 4.884
C-H: CC(=O)Oc1c[c]c([Si](C)(C)C)s1 + [H], 4.930
C-H: CC(=O)Oc1[c]cc([Si](C)(C)C)s1 + [H], 5.021